Effects of one substituent (computed, gas phase, 298.15 K, ±3 kJ/mol):

Addition of bromine to the C=C bond with BrBr

substituent	molecule	product	reaction enthalpy (kJ/mol)
propargyl	C#CCC1C=CCOO1	C#CCC1OOCC(Br)C1Br	-120
carboxymethyl	O=C(O)CC1C=CCOO1	O=C(O)CC1OOCC(Br)C1Br	-119
ethynyl	C#CC1C=CCOO1	C#CC1OOCC(Br)C1Br	-117
4-methoxyphenyl	COc1ccc(C2C=CCOO2)cc1	COc1ccc(C2OOCC(Br)C2Br)cc1	-117
methoxycarbonyl	COC(=O)C1C=CCOO1	COC(=O)C1OOCC(Br)C1Br	-117
chloromethyl	ClCC1C=CCOO1	ClCC1OOCC(Br)C1Br	-116
carbamoyl	NC(=O)C1C=CCOO1	NC(=O)C1OOCC(Br)C1Br	-112
trifluoromethoxy	FC(F)(F)OC1C=CCOO1	FC(F)(F)OC1OOCC(Br)C1Br	-101

Hydrolysis of the C(=O)-N bond with O

substituent	molecule	product	reaction enthalpy (kJ/mol)
fluoro	O=C(NCF)c1cccc(O)c1	NCF + O=C(O)c1cccc(O)c1	1
bromo	O=C(NCBr)c1cccc(O)c1	NCBr + O=C(O)c1cccc(O)c1	4
methoxy	COCNC(=O)c1cccc(O)c1	COCN + O=C(O)c1cccc(O)c1	16
ethynyl	C#CCNC(=O)c1cccc(O)c1	C#CCN + O=C(O)c1cccc(O)c1	18
dimethylamino	CN(C)CNC(=O)c1cccc(O)c1	CN(C)CN + O=C(O)c1cccc(O)c1	23
methyl	CCNC(=O)c1cccc(O)c1	CCN + O=C(O)c1cccc(O)c1	25
ethyl	CCCNC(=O)c1cccc(O)c1	CCCN + O=C(O)c1cccc(O)c1	26
aminomethyl	NCCNC(=O)c1cccc(O)c1	NCCN + O=C(O)c1cccc(O)c1	30

Oxime formation with NO

substituent	molecule	product	reaction enthalpy (kJ/mol)
methylsulfonyl	CS(=O)(=O)CC(=O)c1ccccc1	CS(=O)(=O)CC(=NO)c1ccccc1 + O	-46
trifluoromethoxy	O=C(COC(F)(F)F)c1ccccc1	ON=C(COC(F)(F)F)c1ccccc1 + O	-44
methoxycarbonyl	COC(=O)CC(=O)c1ccccc1	COC(=O)CC(=NO)c1ccccc1 + O	-44
fluoro	O=C(CF)c1ccccc1	ON=C(CF)c1ccccc1 + O	-44
tert-butyl	CC(C)(C)CC(=O)c1ccccc1	CC(C)(C)CC(=NO)c1ccccc1 + O	-44
ethyl	CCCC(=O)c1ccccc1	CCCC(=NO)c1ccccc1 + O	-41
aminomethyl	NCCC(=O)c1ccccc1	NCCC(=NO)c1ccccc1 + O	-37
amino	NCC(=O)c1ccccc1	NCC(=NO)c1ccccc1 + O	-36